## Computed bond lengths and angles of CC(=O)c1ccc2ccc(O)cc2n1 (gas phase, atoms numbered as in the SMILES, hydrogens last)

bond	length (Å)
C1-C2	1.501
C2=O3	1.214
C2-C4	1.505
C4:C5	1.413
C5:C6	1.368
C6:C7	1.411
C7:C8	1.417
C8:C9	1.367
C9:C10	1.415
C10-O11	1.360
C10:C12	1.370
C12:C13	1.415
C13:N14	1.360
N14:C4	1.318
C13:C7	1.417

angle	value (degrees)
C1-C2-O3	122.6
C1-C2-C4	117.7
O3-C2-C4	119.7
C2-C4-C5	118.8
C2-C4-N14	116.9
C5-C4-N14	124.3
C4-C5-C6	118.3
C5-C6-C7	119.4
C6-C7-C8	123.1
C6-C7-C13	118.0
C8-C7-C13	118.9
C7-C8-C9	120.8
C8-C9-C10	119.9
C9-C10-O11	115.7